Deprotonation enthalpies, computed (isolated molecules, 298.15 K, ±2 kJ/mol)

**NCCNCF**

| ion formed | atom | deprotonation enthalpy (kJ/mol) |
| --- | --- | --- |
| [NH-]CCNCF | N | 1627.3 |

**CP(C)C1(Sc2cc[nH]c2)CCCCO1**

| ion formed | atom | deprotonation enthalpy (kJ/mol) |
| --- | --- | --- |
| CP(C)C1(Sc2cc[n-]c2)CCCCO1 | N | 1449.9 |

**CCc1cccc(CCCO)c1**

| ion formed | atom | deprotonation enthalpy (kJ/mol) |
| --- | --- | --- |
| CCc1cccc(CCC[O-])c1 | O | 1547.0 |

**C=CC(NC=Cc1ccc(OC)cc1)C(N)=O**

| ion formed | atom | deprotonation enthalpy (kJ/mol) |
| --- | --- | --- |
| C=CC([N-]C=Cc1ccc(OC)cc1)C(N)=O | N | 1449.9 |
| C=CC(NC=Cc1ccc(OC)cc1)C([NH-])=O | N | 1457.8 |
| C=C[C-](NC=Cc1ccc(OC)cc1)C(N)=O | C | 1460.6 |

**CC(=O)Nc1cccc2cc(C=O)[nH]c12**

| ion formed | atom | deprotonation enthalpy (kJ/mol) |
| --- | --- | --- |
| CC(=O)Nc1cccc2cc(C=O)[n-]c12 | N | 1389.0 |
| CC(=O)[N-]c1cccc2cc(C=O)[nH]c12 | N | 1408.9 |
| [CH2-]C(=O)Nc1cccc2cc(C=O)[nH]c12 | C | 1478.7 |

**COC(S)(Cc1ccc(F)cc1)OC**

| ion formed | atom | deprotonation enthalpy (kJ/mol) |
| --- | --- | --- |
| COC([S-])(Cc1ccc(F)cc1)OC | S | 1420.8 |